**Tautomeric equilibria, calculated (gas phase, 298.15 K, ±0.4 to 0.8 kcal/mol)**

tautomer A: tautomer B | ΔH (A to B) (kcal/mol) | ΔG (A to B) (kcal/mol) | B at equilibrium (%)
CC(Cc1ccc(C#N)cc1)OC(O)=CS(C)=O: CC(Cc1ccc(C#N)cc1)OC(=O)CS(C)=O | -16.8 | -17.3 | >99
CC(Cc1ccc(F)cc1)OC(O)=CC1CO1: CC(Cc1ccc(F)cc1)OC(=O)CC1CO1 | -21.4 | -21.4 | >99
CC(Cc1ccc(F)cc1)OC(O)=CS: CC(Cc1ccc(F)cc1)OC(=O)CS | -21.0 | -21.5 | >99
CC(Cc1ccc(F)cc1)OC(O)C=S: CC(Cc1ccc(F)cc1)OC(=O)CS | -28.4 | -28.6 | >99
CC(Cc1ccco1)OC(O)=CCCl: CC(Cc1ccco1)OC(=O)CCCl | -24.7 | -24.1 | >99
CC(Cc1ccncc1)OC(O)=CC(C)(C)C: CC(Cc1ccncc1)OC(=O)CC(C)(C)C | -27.7 | -27.8 | >99
CC=C(O)OC(C)C: CCC(=O)OC(C)C | -26.5 | -26.2 | >99